Calculated positions (nm), relaxed molecules. Atoms in the order of the SMILES, hydrogens last

C[C@H]([SiH3])OS(C)(=O)=O:

Double bonds: S5=O7, S5=O8

Angles: C1–C2–Si3 114°, C1–C2–O4 109°, Si3–C2–O4 105°, C2–O4–S5 115°, O4–S5–C6 97°, O4–S5–O7 109°, O4–S5–O8 109°, C6–S5–O7 110°, C6–S5–O8 110°, O7–S5–O8 119°

C2 [C@H]: H12, Si3, O4 anticlockwise seen from C1

atom x y z
C1 0.1314 -0.0826 -0.1362
C2 -0.0041 -0.0774 -0.0682
Si3 -0.1505 -0.0644 -0.1868
O4 -0.0115 0.0436 0.0155
S5 0.0172 0.0198 0.1693
C6 0.0111 0.1876 0.2197
O7 -0.0918 -0.0519 0.2269
O8 0.1494 -0.0312 0.1856
H9 0.1461 0.0053 -0.1989
H10 0.2111 -0.0873 -0.0625
H11 0.1369 -0.1712 -0.1996
H12 -0.0173 -0.1643 -0.0033
H13 -0.1486 -0.1822 -0.2758
H14 -0.2764 -0.0597 -0.1107
H15 -0.1343 0.0584 -0.2670
H16 0.0890 0.2423 0.1676
H17 0.0294 0.1876 0.3268
H18 -0.0873 0.2274 0.1975

C#CC[C@H](Cl)C=C:

Double bond: C6=C7
Triple bond: C1#C2

Angles: C1–C2–C3 178°, C2–C3–C4 111°, C3–C4–Cl5 108°, C3–C4–C6 113°, Cl5–C4–C6 109°, C4–C6–C7 123°

C4 [C@H]: H11, Cl5, C6 anticlockwise seen from C3

atom x y z
C1 -0.2528 0.0001 -0.0865
C2 -0.1771 -0.0003 0.0072
C3 -0.0824 -0.0034 0.1183
C4 0.0565 -0.0468 0.0712
Cl5 0.1601 -0.0660 0.2173
C6 0.1205 0.0510 -0.0211
C7 0.1570 0.0205 -0.1453
H8 -0.3201 0.0012 -0.1686
H9 -0.0751 0.0951 0.1645
H10 -0.1171 -0.0726 0.1949
H11 0.0512 -0.1451 0.0251
H12 0.1350 0.1510 0.0183
H13 0.1429 -0.0791 -0.1850
H14 0.2015 0.0944 -0.2104

COC(=O)[SiH2]OCc1ccc(OC)cc1:

Double bond: C3=O4
Aromatic bonds: C8:C9, C8:C15, C9:C10, C10:C11, C11:C14, C14:C15

Angles: C1–O2–C3 115°, O2–C3–O4 123°, O2–C3–Si5 112°, O4–C3–Si5 125°, C3–Si5–O6 109°, Si5–O6–C7 125°, O6–C7–C8 112°, C7–C8–C9 120°, C7–C8–C15 121°, C9–C8–C15 118°, C8–C9–C10 121°, C9–C10–C11 120°, C10–C11–O12 116°, C10–C11–C14 120°, O12–C11–C14 125°, C11–O12–C13 117°, C11–C14–C15 119°, C8–C15–C14 121°

atom x y z
C1 0.3646 0.2619 -0.0044
O2 0.2370 0.2664 -0.0700
C3 0.1307 0.2480 0.0106
O4 0.1415 0.2287 0.1297
Si5 -0.0351 0.2547 -0.0848
O6 -0.1583 0.2517 0.0211
C7 -0.1791 0.1516 0.1217
C8 -0.1555 0.0131 0.0696
C9 -0.2484 -0.0474 -0.0158
C10 -0.2250 -0.1726 -0.0691
C11 -0.1071 -0.2410 -0.0376
O12 -0.0935 -0.3635 -0.0946
C13 0.0252 -0.4347 -0.0656
C14 -0.0138 -0.1828 0.0476
C15 -0.0389 -0.0560 0.1002
H16 0.4380 0.2795 -0.0821
H17 0.3702 0.3389 0.0721
H18 0.3798 0.1647 0.0418
H19 -0.0440 0.3830 -0.1556
H20 -0.0338 0.1422 -0.1800
H21 -0.2823 0.1636 0.1542
H22 -0.1127 0.1724 0.2055
H23 -0.3397 0.0051 -0.0407
H24 -0.2963 -0.2202 -0.1349
H25 0.0180 -0.5282 -0.1201
H26 0.0338 -0.4554 0.0412
H27 0.1134 -0.3797 -0.0991
H28 0.0775 -0.2339 0.0736
H29 0.0342 -0.0100 0.1655